Calculated enthalpies of homolysis (isolated molecules, 298.15 K, some bonds left out, from a machine-learned potential, ±0.5 kcal/mol)

CC(CS(C)(=O)=O)C1CCCCO1:

{"bond": "C-H", "radicals_formed": "[CH2]S(=O)(=O)CC(C)C1CCCCO1 + [H]", "enthalpy_of_homolysis_kcal_per_mol": 103.4}
{"bond": "C-H", "radicals_formed": "[CH2]C(CS(C)(=O)=O)C1CCCCO1 + [H]", "enthalpy_of_homolysis_kcal_per_mol": 101.8}
{"bond": "C-H", "radicals_formed": "CC(CS(C)(=O)=O)C1CC[CH]CO1 + [H]", "enthalpy_of_homolysis_kcal_per_mol": 100.3}
{"bond": "C-H", "radicals_formed": "CC([CH]S(C)(=O)=O)C1CCCCO1 + [H]", "enthalpy_of_homolysis_kcal_per_mol": 100.1}
{"bond": "C-H", "radicals_formed": "CC(CS(C)(=O)=O)C1[CH]CCCO1 + [H]", "enthalpy_of_homolysis_kcal_per_mol": 100.1}
{"bond": "C-H", "radicals_formed": "CC(CS(C)(=O)=O)C1C[CH]CCO1 + [H]", "enthalpy_of_homolysis_kcal_per_mol": 99.2}
{"bond": "C-H", "radicals_formed": "CC(CS(C)(=O)=O)C1CCC[CH]O1 + [H]", "enthalpy_of_homolysis_kcal_per_mol": 96.5}
{"bond": "C-H", "radicals_formed": "C[C](CS(C)(=O)=O)C1CCCCO1 + [H]", "enthalpy_of_homolysis_kcal_per_mol": 94.4}
{"bond": "C-H", "radicals_formed": "CC(CS(C)(=O)=O)[C]1CCCCO1 + [H]", "enthalpy_of_homolysis_kcal_per_mol": 94.3}
{"bond": "C-C", "radicals_formed": "C[CH]C1CCCCO1 + [CH2]S(C)(=O)=O", "enthalpy_of_homolysis_kcal_per_mol": 92.3}
{"bond": "C-C", "radicals_formed": "[CH3] + CS(=O)(=O)C[CH]C1CCCCO1", "enthalpy_of_homolysis_kcal_per_mol": 87.5}
{"bond": "C-C", "radicals_formed": "C[CH]CS(C)(=O)=O + [CH]1CCCCO1", "enthalpy_of_homolysis_kcal_per_mol": 84.9}
{"bond": "C-S", "radicals_formed": "[CH2]C(C)C1CCCCO1 + C[S](=O)=O", "enthalpy_of_homolysis_kcal_per_mol": 72.8}
{"bond": "C-S", "radicals_formed": "CC(C[S](=O)=O)C1CCCCO1 + [CH3]", "enthalpy_of_homolysis_kcal_per_mol": 71.0}

Cc1nc(CCc2ccccn2)nnc1C(F)(F)F:

{"bond": "C-F", "radicals_formed": "Cc1nc(CCc2ccccn2)nnc1[C](F)F + [F]", "enthalpy_of_homolysis_kcal_per_mol": 118.8}
{"bond": "C-H", "radicals_formed": "Cc1nc(CCc2cc[c]cn2)nnc1C(F)(F)F + [H]", "enthalpy_of_homolysis_kcal_per_mol": 113.5}
{"bond": "C-H", "radicals_formed": "Cc1nc(CCc2[c]cccn2)nnc1C(F)(F)F + [H]", "enthalpy_of_homolysis_kcal_per_mol": 112.5}
{"bond": "C-H", "radicals_formed": "Cc1nc(CCc2c[c]ccn2)nnc1C(F)(F)F + [H]", "enthalpy_of_homolysis_kcal_per_mol": 112.0}
{"bond": "C-H", "radicals_formed": "Cc1nc(CCc2ccc[c]n2)nnc1C(F)(F)F + [H]", "enthalpy_of_homolysis_kcal_per_mol": 107.1}
{"bond": "C-C", "radicals_formed": "Cc1n[c]nnc1C(F)(F)F + [CH2]Cc1ccccn1", "enthalpy_of_homolysis_kcal_per_mol": 106.2}
{"bond": "C-C", "radicals_formed": "Cc1[c]nnc(CCc2ccccn2)n1 + F[C](F)F", "enthalpy_of_homolysis_kcal_per_mol": 102.4}
{"bond": "C-C", "radicals_formed": "[CH2]Cc1nnc(C(F)(F)F)c(C)n1 + [c]1ccccn1", "enthalpy_of_homolysis_kcal_per_mol": 101.1}
{"bond": "C-C", "radicals_formed": "[CH3] + FC(F)(F)c1[c]nc(CCc2ccccn2)nn1", "enthalpy_of_homolysis_kcal_per_mol": 99.9}
{"bond": "C-H", "radicals_formed": "[CH2]c1nc(CCc2ccccn2)nnc1C(F)(F)F + [H]", "enthalpy_of_homolysis_kcal_per_mol": 92.3}
{"bond": "C-H", "radicals_formed": "Cc1nc([CH]Cc2ccccn2)nnc1C(F)(F)F + [H]", "enthalpy_of_homolysis_kcal_per_mol": 89.8}
{"bond": "C-H", "radicals_formed": "Cc1nc(C[CH]c2ccccn2)nnc1C(F)(F)F + [H]", "enthalpy_of_homolysis_kcal_per_mol": 89.6}
{"bond": "C-C", "radicals_formed": "[CH2]c1nnc(C(F)(F)F)c(C)n1 + [CH2]c1ccccn1", "enthalpy_of_homolysis_kcal_per_mol": 70.7}

CC(=O)OC(CF)CS(C)(=O)=O:

{"bond": "C-F", "radicals_formed": "[CH2]C(CS(C)(=O)=O)OC(C)=O + [F]", "enthalpy_of_homolysis_kcal_per_mol": 112.4}
{"bond": "C-H", "radicals_formed": "[CH2]S(=O)(=O)CC(CF)OC(C)=O + [H]", "enthalpy_of_homolysis_kcal_per_mol": 104.0}
{"bond": "C-O", "radicals_formed": "C[C]=O + CS(=O)(=O)CC([O])CF", "enthalpy_of_homolysis_kcal_per_mol": 101.9}
{"bond": "C-H", "radicals_formed": "CC(=O)OC([CH]F)CS(C)(=O)=O + [H]", "enthalpy_of_homolysis_kcal_per_mol": 101.5}
{"bond": "C-H", "radicals_formed": "CC(=O)OC([CH]S(C)(=O)=O)CF + [H]", "enthalpy_of_homolysis_kcal_per_mol": 101.0}
{"bond": "C-H", "radicals_formed": "[CH2]C(=O)OC(CF)CS(C)(=O)=O + [H]", "enthalpy_of_homolysis_kcal_per_mol": 98.6}
{"bond": "C-H", "radicals_formed": "CC(=O)O[C](CF)CS(C)(=O)=O + [H]", "enthalpy_of_homolysis_kcal_per_mol": 97.8}
{"bond": "C-C", "radicals_formed": "[CH3] + CS(=O)(=O)CC(CF)O[C]=O", "enthalpy_of_homolysis_kcal_per_mol": 95.8}
{"bond": "C-C", "radicals_formed": "CC(=O)O[CH]CF + [CH2]S(C)(=O)=O", "enthalpy_of_homolysis_kcal_per_mol": 91.2}
{"bond": "C-C", "radicals_formed": "CC(=O)O[CH]CS(C)(=O)=O + [CH2]F", "enthalpy_of_homolysis_kcal_per_mol": 89.5}
{"bond": "C-O", "radicals_formed": "CC([O])=O + CS(=O)(=O)C[CH]CF", "enthalpy_of_homolysis_kcal_per_mol": 87.6}
{"bond": "C-S", "radicals_formed": "CC(=O)OC(CF)C[S](=O)=O + [CH3]", "enthalpy_of_homolysis_kcal_per_mol": 73.3}
{"bond": "C-S", "radicals_formed": "[CH2]C(CF)OC(C)=O + C[S](=O)=O", "enthalpy_of_homolysis_kcal_per_mol": 72.7}

N#CC1(CCO)CCC1:

{"bond": "C-C", "radicals_formed": "[C]#N + OCC[C]1CCC1", "enthalpy_of_homolysis_kcal_per_mol": 120.2}
{"bond": "O-H", "radicals_formed": "N#CC1(CC[O])CCC1 + [H]", "enthalpy_of_homolysis_kcal_per_mol": 105.5}
{"bond": "C-H", "radicals_formed": "N#CC1(CCO)[CH]CC1 + [H]", "enthalpy_of_homolysis_kcal_per_mol": 101.6}
{"bond": "C-H", "radicals_formed": "N#CC1([CH]CO)CCC1 + [H]", "enthalpy_of_homolysis_kcal_per_mol": 100.8}
{"bond": "C-H", "radicals_formed": "N#CC1(CCO)C[CH]C1 + [H]", "enthalpy_of_homolysis_kcal_per_mol": 100.4}
{"bond": "C-O", "radicals_formed": "[CH2]CC1(C#N)CCC1 + [OH]", "enthalpy_of_homolysis_kcal_per_mol": 94.6}
{"bond": "C-H", "radicals_formed": "N#CC1(C[CH]O)CCC1 + [H]", "enthalpy_of_homolysis_kcal_per_mol": 94.5}
{"bond": "C-C", "radicals_formed": "[CH2]C1(C#N)CCC1 + [CH2]O", "enthalpy_of_homolysis_kcal_per_mol": 87.3}
{"bond": "C-C", "radicals_formed": "N#C[C]1CCC1 + [CH2]CO", "enthalpy_of_homolysis_kcal_per_mol": 83.1}

Cc1ccc2c(Br)c[nH]c2c1:

{"bond": "C-H", "radicals_formed": "Cc1c[c]c2c(Br)c[nH]c2c1 + [H]", "enthalpy_of_homolysis_kcal_per_mol": 114.0}
{"bond": "C-H", "radicals_formed": "Cc1[c]c2[nH]cc(Br)c2cc1 + [H]", "enthalpy_of_homolysis_kcal_per_mol": 113.6}
{"bond": "C-H", "radicals_formed": "Cc1[c]cc2c(Br)c[nH]c2c1 + [H]", "enthalpy_of_homolysis_kcal_per_mol": 113.1}
{"bond": "C-C", "radicals_formed": "[CH3] + Brc1c[nH]c2c[c]ccc12", "enthalpy_of_homolysis_kcal_per_mol": 103.4}
{"bond": "C-H", "radicals_formed": "[CH2]c1ccc2c(Br)c[nH]c2c1 + [H]", "enthalpy_of_homolysis_kcal_per_mol": 88.8}
{"bond": "N-H", "radicals_formed": "Cc1ccc2c(c1)[N]C=C2Br + [H]", "enthalpy_of_homolysis_kcal_per_mol": 88.5}
{"bond": "C-Br", "radicals_formed": "Cc1ccc2[c]c[nH]c2c1 + [Br]", "enthalpy_of_homolysis_kcal_per_mol": 87.9}

CCNC(=O)OCC(C)C:

{"bond": "N-H", "radicals_formed": "CC[N]C(=O)OCC(C)C + [H]", "enthalpy_of_homolysis_kcal_per_mol": 108.1}
{"bond": "C-H", "radicals_formed": "[CH2]CNC(=O)OCC(C)C + [H]", "enthalpy_of_homolysis_kcal_per_mol": 102.4}
{"bond": "C-H", "radicals_formed": "[CH2]C(C)COC(=O)NCC + [H]", "enthalpy_of_homolysis_kcal_per_mol": 101.9}
{"bond": "C-N", "radicals_formed": "CC[NH] + CC(C)CO[C]=O", "enthalpy_of_homolysis_kcal_per_mol": 101.4}
{"bond": "C-O", "radicals_formed": "CCN[C]=O + CC(C)C[O]", "enthalpy_of_homolysis_kcal_per_mol": 99.3}
{"bond": "C-H", "radicals_formed": "CCNC(=O)O[CH]C(C)C + [H]", "enthalpy_of_homolysis_kcal_per_mol": 98.3}
{"bond": "C-H", "radicals_formed": "CCNC(=O)OC[C](C)C + [H]", "enthalpy_of_homolysis_kcal_per_mol": 97.2}
{"bond": "C-N", "radicals_formed": "[CH2]C + CC(C)COC([NH])=O", "enthalpy_of_homolysis_kcal_per_mol": 95.8}
{"bond": "C-H", "radicals_formed": "C[CH]NC(=O)OCC(C)C + [H]", "enthalpy_of_homolysis_kcal_per_mol": 93.6}
{"bond": "C-O", "radicals_formed": "CCNC([O])=O + [CH2]C(C)C", "enthalpy_of_homolysis_kcal_per_mol": 90.0}
{"bond": "C-C", "radicals_formed": "C[CH]COC(=O)NCC + [CH3]", "enthalpy_of_homolysis_kcal_per_mol": 89.3}
{"bond": "C-C", "radicals_formed": "[CH2]OC(=O)NCC + C[CH]C", "enthalpy_of_homolysis_kcal_per_mol": 88.2}
{"bond": "C-C", "radicals_formed": "[CH3] + [CH2]NC(=O)OCC(C)C", "enthalpy_of_homolysis_kcal_per_mol": 84.0}